Computed bond strengths (gas phase, 298.15 K, from a machine-learned potential, ±0.02 eV)

CC(=O)OCC(=O)CN[N+](=O)[O-]:

bond: radicals formed; bond dissociation enthalpy (eV)
C-C: methyl radical ([CH3]) + O=[C]OCC(=O)CN[N+](=O)[O-]; 4.211
C-O: acetyl radical (C[C]=O) + [O]CC(=O)CN[N+](=O)[O-]; 4.341
C-O: CC([O])=O + [CH2]C(=O)CN[N+](=O)[O-]; 3.534
C-C: [CH2]OC(C)=O + O=[C]CN[N+](=O)[O-]; 3.645
C-C: CC(=O)OC[C]=O + [CH2]N[N+](=O)[O-]; 3.408
C-N: [CH2]C(=O)COC(C)=O + [NH][N+](=O)[O-]; 3.689
C-H: [CH2]C(=O)OCC(=O)CN[N+](=O)[O-] + hydrogen atom ([H]); 4.283
C-H: CC(=O)O[CH]C(=O)CN[N+](=O)[O-] + hydrogen atom ([H]); 3.935
C-H: CC(=O)OCC(=O)[CH]N[N+](=O)[O-] + hydrogen atom ([H]); 3.649
N-H: CC(=O)OCC(=O)C[N][N+](=O)[O-] + hydrogen atom ([H]); 4.554
N-N: CC(=O)OCC(=O)C[NH] + O=[N+][O-]; 2.186

CC(=O)OCC(=O)CO:

C-C: methyl radical ([CH3]) + O=[C]OCC(=O)CO; 4.184
C-O: acetyl radical (C[C]=O) + [O]CC(=O)CO; 4.329
C-O: CC([O])=O + [CH2]C(=O)CO; 3.494
C-C: [CH2]OC(C)=O + O=[C]CO; 3.634
C-C: CC(=O)OC[C]=O + [CH2]O; 3.577
C-O: [CH2]C(=O)COC(C)=O + hydroxyl radical ([OH]); 3.883
C-H: [CH2]C(=O)OCC(=O)CO + hydrogen atom ([H]); 4.283
C-H: CC(=O)O[CH]C(=O)CO + hydrogen atom ([H]); 3.908
C-H: CC(=O)OCC(=O)[CH]O + hydrogen atom ([H]); 3.528
O-H: CC(=O)OCC(=O)C[O] + hydrogen atom ([H]); 4.644

CC(=O)OCC(=O)COC(F)(F)F:

C-C: methyl radical ([CH3]) + O=[C]OCC(=O)COC(F)(F)F; 4.196
C-O: acetyl radical (C[C]=O) + [O]CC(=O)COC(F)(F)F; 4.379
C-O: CC([O])=O + [CH2]C(=O)COC(F)(F)F; 3.484
C-C: [CH2]OC(C)=O + O=[C]COC(F)(F)F; 3.621
C-C: CC(=O)OC[C]=O + [CH2]OC(F)(F)F; 3.565
C-O: [CH2]C(=O)COC(C)=O + [O]C(F)(F)F; 3.899
C-O: CC(=O)OCC(=O)C[O] + F[C](F)F; 4.446
C-F: CC(=O)OCC(=O)CO[C](F)F + fluorine atom ([F]); 5.559
C-H: [CH2]C(=O)OCC(=O)COC(F)(F)F + hydrogen atom ([H]); 4.287
C-H: CC(=O)O[CH]C(=O)COC(F)(F)F + hydrogen atom ([H]); 3.910
C-H: CC(=O)OCC(=O)[CH]OC(F)(F)F + hydrogen atom ([H]); 3.925

CC(=O)OCC(=O)COS(C)(=O)=O:

C-C: methyl radical ([CH3]) + CS(=O)(=O)OCC(=O)CO[C]=O; 4.165
C-O: acetyl radical (C[C]=O) + CS(=O)(=O)OCC(=O)C[O]; 4.283
C-O: CC([O])=O + [CH2]C(=O)COS(C)(=O)=O; 3.488
C-C: [CH2]OC(C)=O + CS(=O)(=O)OC[C]=O; 3.561
C-C: CC(=O)OC[C]=O + [CH2]OS(C)(=O)=O; 3.575
C-O: [CH2]C(=O)COC(C)=O + CS([O])(=O)=O; 3.447
O-S: CC(=O)OCC(=O)C[O] + C[S](=O)=O; 3.443
C-S: CC(=O)OCC(=O)CO[S](=O)=O + methyl radical ([CH3]); 3.395
C-H: [CH2]C(=O)OCC(=O)COS(C)(=O)=O + hydrogen atom ([H]); 4.322
C-H: CC(=O)O[CH]C(=O)COS(C)(=O)=O + hydrogen atom ([H]); 3.978
C-H: CC(=O)OCC(=O)[CH]OS(C)(=O)=O + hydrogen atom ([H]); 3.955
C-H: [CH2]S(=O)(=O)OCC(=O)COC(C)=O + hydrogen atom ([H]); 4.538

CC(=O)OCC(=O)C[N+](=O)[O-]:

C-C: methyl radical ([CH3]) + O=[C]OCC(=O)C[N+](=O)[O-]; 4.248
C-O: acetyl radical (C[C]=O) + [O]CC(=O)C[N+](=O)[O-]; 4.371
C-O: CC([O])=O + [CH2]C(=O)C[N+](=O)[O-]; 3.522
C-C: [CH2]OC(C)=O + O=[C]C[N+](=O)[O-]; 3.647
C-C: CC(=O)OC[C]=O + [CH2][N+](=O)[O-]; 3.525
C-H: [CH2]C(=O)OCC(=O)C[N+](=O)[O-] + hydrogen atom ([H]); 4.291
C-H: CC(=O)O[CH]C(=O)C[N+](=O)[O-] + hydrogen atom ([H]); 3.872
C-H: CC(=O)OCC(=O)[CH][N+](=O)[O-] + hydrogen atom ([H]); 4.182
C-N: [CH2]C(=O)COC(C)=O + O=[N+][O-]; 2.256

CC(=O)OCC(=O)Cc1ccc(Cl)cc1:

C-C: methyl radical ([CH3]) + O=[C]OCC(=O)Cc1ccc(Cl)cc1; 4.177
C-O: acetyl radical (C[C]=O) + [O]CC(=O)Cc1ccc(Cl)cc1; 4.284
C-O: CC([O])=O + [CH2]C(=O)Cc1ccc(Cl)cc1; 3.546
C-C: [CH2]OC(C)=O + O=[C]Cc1ccc(Cl)cc1; 3.579
C-C: CC(=O)OC[C]=O + [CH2]c1ccc(Cl)cc1; 3.126
C-C: [CH2]C(=O)COC(C)=O + Clc1cc[c]cc1; 4.242
C-Cl: CC(=O)OCC(=O)Cc1cc[c]cc1 + chlorine atom ([Cl]); 4.206
C-H: [CH2]C(=O)OCC(=O)Cc1ccc(Cl)cc1 + hydrogen atom ([H]); 4.284
C-H: CC(=O)O[CH]C(=O)Cc1ccc(Cl)cc1 + hydrogen atom ([H]); 3.873
C-H: CC(=O)OCC(=O)[CH]c1ccc(Cl)cc1 + hydrogen atom ([H]); 3.646
C-H: CC(=O)OCC(=O)Cc1[c]cc(Cl)cc1 + hydrogen atom ([H]); 4.891
C-H: CC(=O)OCC(=O)Cc1c[c]c(Cl)cc1 + hydrogen atom ([H]); 4.963

CC(C)(C)CC(=O)CBr:

C-C: methyl radical ([CH3]) + C[C](C)CC(=O)CBr; 3.738
C-C: tert-butyl radical (C[C](C)C) + [CH2]C(=O)CBr; 3.475
C-C: [CH2]C(C)(C)C + O=[C]CBr; 3.601
C-C: CC(C)(C)C[C]=O + [CH2]Br; 3.470
C-Br: [CH2]C(=O)CC(C)(C)C + bromine atom ([Br]); 2.706
C-H: [CH2]C(C)(C)CC(=O)CBr + hydrogen atom ([H]); 4.428
C-H: CC(C)(C)[CH]C(=O)CBr + hydrogen atom ([H]); 3.971
C-H: CC(C)(C)CC(=O)[CH]Br + hydrogen atom ([H]); 3.938

CC(C)(C)CC(=O)CC#N:

C-C: methyl radical ([CH3]) + C[C](C)CC(=O)CC#N; 3.723
C-C: tert-butyl radical (C[C](C)C) + [CH2]C(=O)CC#N; 3.474
C-C: [CH2]C(C)(C)C + N#CC[C]=O; 3.747
C-C: CC(C)(C)C[C]=O + [CH2]C#N; 3.205
C-C: [CH2]C(=O)CC(C)(C)C + [C]#N; 4.887
C-H: [CH2]C(C)(C)CC(=O)CC#N + hydrogen atom ([H]); 4.417
C-H: CC(C)(C)[CH]C(=O)CC#N + hydrogen atom ([H]); 3.969
C-H: CC(C)(C)CC(=O)[CH]C#N + hydrogen atom ([H]); 3.851